Calculated vibrations (gas phase, harmonic):

COC#C[C@]1(C)CN(C(=O)OC)C[C@@]1(C(C)(C)CCl)[Si](C)(C)C, C17H30ClNO3Si:

Harmonic vibrations (cm^-1): 20, 26, 45, 59, 69, 70, 89, 102, 114, 124, 144, 151, 158, 173, 177, 182, 188, 192, 197, 211, 224, 238, 240, 244, 250, 261, 266, 269, 276, 307, 319, 325, 327, 338, 346, 350, 362, 398, 409, 418, 433, 510, 523, 564, 590, 603, 632, 646, 679, 696, 696, 705, 744, 750, 775, 783, 789, 825, 837, 864, 866, 870, 875, 903, 926, 955, 976, 981, 985, 1004, 1009, 1032, 1072, 1075, 1131, 1139, 1154, 1173, 1174, 1180, 1189, 1201, 1212, 1223, 1239, 1249, 1256, 1292, 1294, 1296, 1296, 1306, 1326, 1332, 1364, 1386, 1405, 1415, 1425, 1445, 1459, 1464, 1468, 1473, 1477, 1477, 1484, 1487, 1495, 1499, 1500, 1501, 1502, 1509, 1510, 1513, 1514, 1522, 1527, 1531, 1538, 1767, 2329, 3026, 3027, 3029, 3040, 3045, 3046, 3055, 3056, 3064, 3072, 3095, 3102, 3104, 3104, 3114, 3123, 3130, 3130, 3131, 3131, 3132, 3138, 3146, 3147, 3149, 3153, 3168, 3173, 3178, 3208
Zero-point energy: 12.256 eV
Entropy at 298.15 K (vibrations below 60 cm^-1 counted as 60): 752.8 J/(mol K)
Rotational constants (GHz): 0.285, 0.176, 0.142

CO[C@]1([Si](C)(C)C)NCSc2cnnnc21, C9H16N4OSSi:

Harmonic vibrations (cm^-1): 35, 42, 70, 88, 120, 135, 138, 139, 157, 166, 182, 196, 201, 225, 235, 239, 277, 303, 312, 370, 389, 393, 429, 443, 503, 590, 603, 639, 674, 691, 699, 706, 708, 724, 760, 780, 790, 810, 867, 868, 872, 924, 943, 954, 986, 1008, 1074, 1086, 1119, 1141, 1181, 1182, 1218, 1262, 1272, 1292, 1293, 1297, 1301, 1317, 1398, 1450, 1458, 1460, 1461, 1467, 1469, 1473, 1477, 1495, 1504, 1523, 1538, 1561, 3024, 3025, 3030, 3035, 3084, 3095, 3098, 3107, 3116, 3123, 3126, 3144, 3145, 3148, 3178, 3545
Zero-point energy: 6.830 eV
Entropy at 298.15 K (vibrations below 60 cm^-1 counted as 60): 570.3 J/(mol K)
Rotational constants (GHz): 0.611, 0.407, 0.322

C#Cc1cc(CC)n[nH]1, C7H8N2:

Harmonic vibrations (cm^-1): 30, 99, 135, 190, 223, 338, 382, 451, 518, 524, 548, 611, 683, 687, 697, 730, 791, 821, 972, 1010, 1044, 1069, 1096, 1164, 1197, 1269, 1308, 1352, 1414, 1426, 1467, 1490, 1497, 1506, 1522, 1595, 2176, 3040, 3052, 3100, 3120, 3125, 3270, 3462, 3681
Zero-point energy: 3.712 eV
Entropy at 298.15 K (vibrations below 60 cm^-1 counted as 60): 383.8 J/(mol K)
Rotational constants (GHz): 4.871, 0.896, 0.801

COC(=O)c1cccc2ccc(S)nc12, C11H9NO2S:

Harmonic vibrations (cm^-1): 33, 65, 79, 111, 155, 172, 176, 235, 273, 280, 315, 318, 371, 389, 432, 462, 520, 541, 583, 636, 663, 683, 762, 777, 798, 820, 852, 859, 882, 917, 941, 986, 994, 998, 1059, 1082, 1143, 1168, 1174, 1183, 1217, 1236, 1240, 1313, 1338, 1362, 1404, 1458, 1476, 1496, 1496, 1507, 1532, 1614, 1640, 1658, 1775, 2715, 3064, 3145, 3179, 3179, 3183, 3196, 3205, 3211
Zero-point energy: 4.818 eV
Entropy at 298.15 K (vibrations below 60 cm^-1 counted as 60): 478.6 J/(mol K)
Rotational constants (GHz): 0.667, 0.495, 0.296

CC(=O)O[C@H]1C[C@H](S(C)(=O)=O)CCC1=O, C9H14O5S:

Harmonic vibrations (cm^-1): 32, 48, 53, 71, 92, 116, 150, 170, 189, 224, 237, 269, 301, 316, 328, 357, 391, 434, 475, 480, 516, 577, 607, 628, 654, 676, 753, 772, 792, 855, 882, 926, 958, 967, 972, 986, 1019, 1068, 1071, 1086, 1113, 1138, 1159, 1163, 1174, 1227, 1260, 1272, 1306, 1318, 1344, 1351, 1356, 1363, 1376, 1381, 1405, 1421, 1461, 1464, 1481, 1482, 1488, 1494, 1505, 1793, 1816, 3041, 3051, 3063, 3066, 3068, 3070, 3081, 3094, 3122, 3137, 3144, 3168, 3182, 3184
Zero-point energy: 6.328 eV
Entropy at 298.15 K (vibrations below 60 cm^-1 counted as 60): 523.9 J/(mol K)
Rotational constants (GHz): 1.073, 0.340, 0.302

O=C/C=C/Cc1ccc(F)cc1, C10H9FO:

Harmonic vibrations (cm^-1): 26, 48, 89, 144, 145, 230, 271, 314, 354, 420, 424, 448, 503, 544, 623, 645, 724, 766, 777, 832, 848, 865, 954, 958, 976, 1007, 1010, 1024, 1036, 1112, 1147, 1178, 1203, 1233, 1247, 1267, 1320, 1328, 1340, 1373, 1420, 1449, 1474, 1556, 1645, 1661, 1689, 1751, 2917, 3028, 3064, 3131, 3180, 3181, 3191, 3217, 3218
Zero-point energy: 4.434 eV
Entropy at 298.15 K (vibrations below 60 cm^-1 counted as 60): 433.2 J/(mol K)
Rotational constants (GHz): 1.668, 0.452, 0.407